Distorted molecules, computed positions (Å) and forces (eV/Å, ±0.009). Atoms in the order of the SMILES, hydrogens last

**C=C(CO/C=C\C=O)OC(F)(F)F**

Energy above the relaxed shape: 0.292 eV

atom x y z Fx Fy Fz
C1 1.434 0.375 0.215 -0.140 -0.054 -0.713
C2 0.710 0.226 -0.891 1.683 0.510 -0.879
C3 -0.755 0.281 -1.030 -1.019 -1.115 -0.517
O4 -1.411 0.386 0.194 -0.013 -1.232 1.148
C5 -1.456 -0.813 0.915 -0.553 3.071 -0.958
C6 -1.950 -0.778 2.136 -0.392 -2.166 1.714
C7 -2.401 0.373 2.900 -0.038 0.885 0.231
O8 -2.851 0.305 4.035 0.270 -0.111 -0.761
O9 1.233 0.076 -2.195 0.857 -0.076 0.725
C10 2.612 0.050 -2.378 -1.704 0.252 -0.916
F11 2.774 -0.106 -3.681 0.124 -0.064 -0.078
F12 3.191 1.181 -2.032 0.123 0.217 0.362
F13 3.198 -0.946 -1.765 0.209 -0.369 0.505
H14 0.894 0.528 1.104 -0.502 0.131 0.957
H15 2.505 0.406 0.273 0.081 -0.146 -0.206
H16 -1.087 -0.650 -1.553 0.198 0.554 0.150
H17 -1.126 1.115 -1.611 0.410 0.220 -0.287
H18 -1.193 -1.674 0.374 0.437 -1.010 -0.468
H19 -2.048 -1.761 2.640 0.078 0.794 -0.258
H20 -2.294 1.355 2.386 -0.109 -0.290 0.248

**CCC(=O)CCC(=O)NC(C)=O**

Energy above the relaxed shape: 3.799 eV

atom x y z Fx Fy Fz
C1 -0.926 3.560 0.345 -2.300 3.857 -1.060
C2 -0.362 2.655 1.211 4.455 -5.406 1.850
C3 0.396 1.481 0.430 0.151 0.941 7.441
O4 0.577 1.403 -0.699 0.069 0.421 -5.824
C5 1.046 0.411 1.381 -0.538 0.135 -1.867
C6 1.695 -0.621 0.494 1.044 -0.215 -0.923
C7 0.735 -1.729 -0.024 3.881 1.646 3.866
O8 0.548 -2.768 0.509 0.088 -3.176 2.627
N9 0.168 -1.409 -1.074 -5.170 3.249 -11.006
C10 -0.815 -2.142 -2.019 -0.944 1.534 4.552
C11 -1.353 -3.456 -1.308 9.094 1.022 -4.812
O12 -1.333 -1.480 -2.900 1.477 -1.723 0.927
H13 -0.122 4.080 -0.159 -0.358 0.164 -0.792
H14 -1.433 4.289 0.993 -0.150 0.288 -0.619
H15 -1.692 3.090 -0.270 0.373 0.302 -0.464
H16 0.307 2.965 2.050 -0.103 0.365 -0.991
H17 -0.977 2.004 1.743 -2.055 -0.703 1.016
H18 0.313 -0.105 1.975 -0.287 0.266 0.744
H19 1.826 0.895 1.940 -0.044 0.290 0.653
H20 2.422 -1.147 1.058 0.652 -0.628 0.686
H21 2.296 -0.095 -0.322 -1.109 -0.848 0.762
H22 0.263 -0.470 -1.545 0.468 -1.231 1.283
H23 -0.453 -4.180 -1.314 -1.420 1.128 0.438
H24 -1.770 -3.421 -0.456 -2.580 1.059 6.191
H25 -1.910 -3.758 -2.016 -4.693 -2.738 -4.681

**COC[C@H]1C(=O)NC(=O)[C@H]1CC#N**

Energy above the relaxed shape: 0.505 eV

atom x y z Fx Fy Fz
C1 1.012 -0.507 -2.592 0.043 0.004 -0.071
O2 0.657 -0.018 -1.314 -0.064 -0.338 0.227
C3 0.764 -1.018 -0.325 -2.132 -2.099 -0.686
C4 0.515 -0.365 1.023 -0.183 -0.129 -0.071
C5 1.556 0.735 1.202 0.047 -0.009 -0.028
O6 2.745 0.594 1.316 -0.015 0.006 0.001
N7 0.892 1.948 1.164 0.046 0.037 -0.004
C8 -0.472 1.842 0.988 -0.046 -0.026 0.012
O9 -1.231 2.752 0.777 0.007 0.010 -0.002
C10 -0.828 0.372 1.164 -0.019 0.008 -0.008
C11 -1.975 -0.025 0.240 0.019 -0.027 0.020
C12 -2.420 -1.392 0.507 -0.023 -0.012 0.007
N13 -2.733 -2.481 0.735 -0.005 0.031 -0.001
H14 0.885 0.309 -3.297 0.010 0.007 0.014
H15 2.052 -0.841 -2.603 -0.020 0.004 -0.002
H16 0.368 -1.342 -2.883 -0.016 0.001 0.032
H17 -0.100 -1.985 -0.542 2.506 2.713 0.631
H18 1.771 -1.449 -0.325 -0.151 -0.158 -0.067
H19 0.657 -1.116 1.797 0.005 -0.009 0.000
H20 1.378 2.831 1.139 -0.008 -0.015 0.002
H21 -1.172 0.280 2.197 0.007 0.001 -0.004
H22 -2.805 0.661 0.394 -0.009 0.009 0.001
H23 -1.664 0.053 -0.801 -0.002 -0.006 -0.002